Tautomers, calculated (gas phase, 298.15 K, ±0.6 kcal/mol):

tautomer A: tautomer B; ΔH (A to B) (kcal/mol); ΔG (A to B) (kcal/mol); B at equilibrium (%)
COc1cc(S)cc(C=O)c1: COC1=CC(=S)CC(C=O)=C1; 19.4; 19.5; <1
NC(=O)c1cncnc1: N=C(O)c1cncnc1; 11.4; 11.8; <1
CS(=O)(=O)c1coc(Cc2ccccc2)n1: CS(=O)(=O)C1=COC(=Cc2ccccc2)N1; 19.7; 19.7; <1
Cc1cccc(S(=O)(=O)c2ccc(O)nc2)c1: Cc1cccc(S(=O)(=O)c2ccc(=O)[nH]c2)c1; -0.1; -0.3; 61
COC(=O)COc1cccc(OC)c1: COC(O)=COc1cccc(OC)c1; 24.3; 24.3; <1
CC(=O)COC(=O)C(N)S(C)(=O)=O: CC(O)=COC(=O)C(N)S(C)(=O)=O; 6.6; 7.3; <1
CC(=O)COC(=O)C(N)S(C)(=O)=O: C=C(O)COC(O)C(=N)S(C)(=O)=O; 34.7; 34.9; <1
CC(=O)COC(=O)C(N)S(C)(=O)=O: C=C(O)COC(=O)C(N)S(C)(=O)=O; 10.0; 11.0; <1
CC(=O)COC(=O)C(N)S(C)(=O)=O: CC(O)=COC(O)=C(N)S(C)(=O)=O; 25.8; 26.2; <1
O=C1CC([N+](=O)[O-])CN1Cl: O=C1CC(=[N+]([O-])O)CN1Cl; 10.1; 9.2; <1
O=C1CC([N+](=O)[O-])CN1Cl: O=[N+]([O-])C1C=C(O)N(Cl)C1; 18.5; 18.6; <1
O=C1CC([N+](=O)[O-])CN1Cl: [O-][N+](O)=C1C=C(O)N(Cl)C1; 25.4; 25.0; <1
Cc1ccc(C=CC(=O)CS(C)(=O)=O)cc1: Cc1ccc(C=CC(O)=CS(C)(=O)=O)cc1; 2.7; 3.0; <1